Computed electron affinities of radicals (gas phase, 298.15 K, ±0.5 kcal/mol):

radical,anion,electron affinity (kcal/mol)
[NH]Cc1coc(N)n1,[NH-]Cc1coc(N)n1,20.8
[NH]Cc1coc(O)n1,[NH-]Cc1coc(O)n1,21.4
[NH]Cc1coc(S)n1,[NH-]Cc1coc(S)n1,22.9
[NH]Cc1coc(F)n1,[NH-]Cc1coc(F)n1,24.8
[NH]Cc1coc(Cl)n1,[NH-]Cc1coc(Cl)n1,25.0
[NH]Cc1nc(O)co1,[NH-]Cc1nc(O)co1,27.6
[NH]Cc1nc(Br)co1,[NH-]Cc1nc(Br)co1,31.0
[NH]Cc1coc(C=O)n1,[NH-]Cc1coc(C=O)n1,34.0
NCc1nc([O])co1,NCc1nc([O-])co1,47.4
[NH]c1nc(CN)co1,[NH-]c1nc(CN)co1,48.0
NCc1coc([O])n1,NCc1coc([O-])n1,60.1
NCc1coc([S])n1,NCc1coc([S-])n1,64.4